**Proton affinities of C=C(C=CC(F)(F)F)OC, calculated (isolated molecules, 298.15 K, from a machine-learned potential, ±2 kJ/mol)**

| ion formed | atom | proton affinity (kJ/mol) |
| --- | --- | --- |
| C=C(C=CC(F)(F)F)[OH+]C | O | 755 |